Isomers, computed (gas phase, 298.15 K):

**C11H8N6 (±0.3 kcal/mol)**

isomer: enthalpy above the lowest of these (kcal/mol)
c1ccc2cc(/N=N/c3nnc[nH]3)ncc2c1: 0.0
c1ccc2cc(/N=N\c3nnc[nH]3)ncc2c1: 10.8

**C7H6ClNO (±0.5 kcal/mol)**

NC(=O)c1ccc(Cl)cc1: 0.0
NC(=O)c1cccc(Cl)c1: 0.2
NC(=O)c1ccccc1Cl: 2.3
N#CCc1ccc(CCl)o1: 34.9
N#C[C@@H](Cl)Cc1ccco1: 39.5
Clc1ncccc1[C@@H]1CO1: 45.8
C=C/C=C(\Cl)C(=O)CC#N: 48.2
Clc1cccnc1[C@@H]1CO1: 48.8

**C14H24N4O (±0.8 kcal/mol)**

CC(C)(C)c1nc(/C=C\[C@@H](O)N2CCCCC2)n[nH]1: 0.0
CO[C@@]1(CCCc2nnn[nH]2)CCC[C@H]2CCC[C@H]21: 20.2
C=Cc1cnc(N(C)CCN)cc1N(C)COCC: 28.3
c1cc(CCCNN[C@@H]2CCCCCCO2)ncn1: 31.2
C1CCC[C@@H]2[C@@H](CC1)CCN2CCCc1nnno1: 42.7

**C12H16O4S (±0.7 kcal/mol)**

COc1ccc([C@@H](C[S@](C)=O)OC(C)=O)cc1: 0.0
COc1ccc(C[C@@H](CC=O)S(C)(=O)=O)cc1: 1.0
CS(=O)(=O)c1ccc(CO)cc1[C@@H](O)C1CC1: 16.1

**C7H11F3O4 (±0.2 kcal/mol)**

CCO[C@@H]1O[C@@H](OC)O[C@H]1C(F)(F)F: 0.0
CCO[C@@H]1O[C@H](OC)O[C@H]1C(F)(F)F: 0.1
CCO[C@@H]1O[C@H](OC)O[C@@H]1C(F)(F)F: 3.0
CCO[C@@H]1O[C@@H](OC)O[C@@H]1C(F)(F)F: 3.0

**C17H23N3O3 (±0.3 kcal/mol)**

CC(=O)[C@@H]1C[C@@H](/C=C\c2nc[nH]n2)C[C@@H]2C[C@@H](C=O)CCO[C@H]21: 0.0
CC(=O)[C@@H]1C[C@@H](/C=C/c2nc[nH]n2)C[C@@H]2C[C@H](C=O)CCO[C@H]21: 0.7
CC(=O)[C@@H]1C[C@@H](/C=C\c2nc[nH]n2)C[C@@H]2C[C@@H](C=O)CCO[C@@H]21: 2.3
CC(=O)[C@@H]1C[C@@H](/C=C\c2nc[nH]n2)C[C@@H]2C[C@H](C=O)CCO[C@@H]21: 2.6